Effects of one substituent (computed, isolated molecules, 298.15 K, ±0.02 eV)

**Bond dissociation enthalpy**

substituent,molecule,product,bond dissociation enthalpy (eV)
ethyl,CCC(CO)CO,CCC([CH]O)CO + [H],4.061
dihydroxyboryl,OCC(CO)B(O)O,O[CH]C(CO)B(O)O + [H],4.063
4-methylphenyl,Cc1ccc(C(CO)CO)cc1,Cc1ccc(C([CH]O)CO)cc1 + [H],4.041
cyclopropyl,OCC(CO)C1CC1,O[CH]C(CO)C1CC1 + [H],4.145
nitro,O=[N+]([O-])C(CO)CO,O=[N+]([O-])C([CH]O)CO + [H],4.017
cyano,N#CC(CO)CO,N#CC([CH]O)CO + [H],4.139
propargyl,C#CCC(CO)CO,C#CCC([CH]O)CO + [H],4.085
methylsulfonyl,CS(=O)(=O)C(CO)CO,CS(=O)(=O)C([CH]O)CO + [H],4.075
chloro,OCC(Cl)CO,O[CH]C(Cl)CO + [H],4.067
H,OCCCO,O[CH]CCO + [H],4.053
4-chlorophenyl,OCC(CO)c1ccc(Cl)cc1,O[CH]C(CO)c1ccc(Cl)cc1 + [H],4.047
2-thienyl,OCC(CO)c1cccs1,O[CH]C(CO)c1cccs1 + [H],4.056
carboxymethyl,O=C(O)CC(CO)CO,O=C(O)CC([CH]O)CO + [H],4.208
4-pyridyl,OCC(CO)c1ccncc1,O[CH]C(CO)c1ccncc1 + [H],4.102
hydroxy,glycerol (OCC(O)CO),O[CH]C(O)CO + [H],4.061
methoxy,COC(CO)CO,COC([CH]O)CO + [H],4.006
mercapto,OCC(S)CO,O[CH]C(S)CO + [H],4.128
fluoro,OCC(F)CO,O[CH]C(F)CO + [H],3.992
benzyl,OCC(CO)Cc1ccccc1,O[CH]C(CO)Cc1ccccc1 + [H],4.098
4-cyanophenyl,N#Cc1ccc(C(CO)CO)cc1,N#Cc1ccc(C([CH]O)CO)cc1 + [H],4.047
silyl,OCC([SiH3])CO,O[CH]C([SiH3])CO + [H],4.016
propynyl,CC#CC(CO)CO,CC#CC([CH]O)CO + [H],4.155
tert-butyl,CC(C)(C)C(CO)CO,CC(C)(C)C([CH]O)CO + [H],4.055
2-oxopropyl,CC(=O)CC(CO)CO,CC(=O)CC([CH]O)CO + [H],4.108
2-furyl,OCC(CO)c1ccco1,O[CH]C(CO)c1ccco1 + [H],4.079

substituent,molecule,product,bond dissociation enthalpy (eV)
fluoro,N#CCNc1cccc(F)c1,N#CCNc1[c]c(F)ccc1 + [H],4.996
mercapto,N#CCNc1cccc(S)c1,N#CCNc1[c]c(S)ccc1 + [H],4.907
acetamido,CC(=O)Nc1cccc(NCC#N)c1,CC(=O)Nc1[c]c(NCC#N)ccc1 + [H],4.851
cyclopropyl,N#CCNc1cccc(C2CC2)c1,N#CCNc1[c]c(C2CC2)ccc1 + [H],4.846
dimethylamino,CN(C)c1cccc(NCC#N)c1,CN(C)c1[c]c(NCC#N)ccc1 + [H],4.810
carbamoyl,N#CCNc1cccc(C(N)=O)c1,N#CCNc1[c]c(C(N)=O)ccc1 + [H],4.814
acetyl,CC(=O)c1cccc(NCC#N)c1,CC(=O)c1[c]c(NCC#N)ccc1 + [H],4.851
acetoxy,CC(=O)Oc1cccc(NCC#N)c1,CC(=O)Oc1[c]c(NCC#N)ccc1 + [H],4.869
methylthio,CSc1cccc(NCC#N)c1,CSc1[c]c(NCC#N)ccc1 + [H],4.901
formyl,N#CCNc1cccc(C=O)c1,N#CCNc1[c]c(C=O)ccc1 + [H],4.934
aminomethyl,N#CCNc1cccc(CN)c1,N#CCNc1[c]c(CN)ccc1 + [H],4.861
nitro,N#CCNc1cccc([N+](=O)[O-])c1,N#CCNc1[c]c([N+](=O)[O-])ccc1 + [H],5.000
cyano,N#CCNc1cccc(C#N)c1,N#CCNc1[c]c(C#N)ccc1 + [H],4.961
hydroxymethyl,N#CCNc1cccc(CO)c1,N#CCNc1[c]c(CO)ccc1 + [H],4.887
carboxy,N#CCNc1cccc(C(=O)O)c1,N#CCNc1[c]c(C(=O)O)ccc1 + [H],4.958
methoxycarbonyl,COC(=O)c1cccc(NCC#N)c1,COC(=O)c1[c]c(NCC#N)ccc1 + [H],4.964
phenyl,N#CCNc1cccc(-c2ccccc2)c1,N#CCNc1[c]c(-c2ccccc2)ccc1 + [H],4.868
ethyl,CCc1cccc(NCC#N)c1,CCc1[c]c(NCC#N)ccc1 + [H],4.864
tert-butyl,CC(C)(C)c1cccc(NCC#N)c1,CC(C)(C)c1[c]c(NCC#N)ccc1 + [H],4.807
isopropyl,CC(C)c1cccc(NCC#N)c1,CC(C)c1[c]c(NCC#N)ccc1 + [H],4.841
benzyl,N#CCNc1cccc(Cc2ccccc2)c1,N#CCNc1[c]c(Cc2ccccc2)ccc1 + [H],4.858
H,N#CCNc1ccccc1,N#CCNc1[c]cccc1 + [H],4.903
methyl,Cc1cccc(NCC#N)c1,Cc1[c]c(NCC#N)ccc1 + [H],4.867
vinyl,C=Cc1cccc(NCC#N)c1,C=Cc1[c]c(NCC#N)ccc1 + [H],4.858
methylsulfonyl,CS(=O)(=O)c1cccc(NCC#N)c1,CS(=O)(=O)c1[c]c(NCC#N)ccc1 + [H],4.938
ethynyl,C#Cc1cccc(NCC#N)c1,C#Cc1[c]c(NCC#N)ccc1 + [H],4.931
chloro,N#CCNc1cccc(Cl)c1,N#CCNc1[c]c(Cl)ccc1 + [H],4.954
bromo,N#CCNc1cccc(Br)c1,N#CCNc1[c]c(Br)ccc1 + [H],4.931
hydroxy,N#CCNc1cccc(O)c1,N#CCNc1[c]c(O)ccc1 + [H],4.925
methoxy,COc1cccc(NCC#N)c1,COc1[c]c(NCC#N)ccc1 + [H],4.880
trifluoromethyl,N#CCNc1cccc(C(F)(F)F)c1,N#CCNc1[c]c(C(F)(F)F)ccc1 + [H],4.941
amino,N#CCNc1cccc(N)c1,N#CCNc1[c]c(N)ccc1 + [H],4.905

**Proton affinity**

substituent,molecule,product,proton affinity (eV)
2-hydroxyethyl,COCCSCCCO,COCC[SH+]CCCO,9.145
2-furyl,COCCSCc1ccco1,COCC[SH+]Cc1ccco1,8.990
methyl,CCSCCOC,CC[SH+]CCOC,9.040
H,COCCSC,COCC[SH+]C,8.957
trifluoromethyl,COCCSCC(F)(F)F,COCC[SH+]CC(F)(F)F,8.465
oxiranyl,COCCSCC1CO1,COCC[SH+]CC1CO1,9.011
methoxymethyl,COCCSCCOC,COCC[SH+]CCOC,9.237
propynyl,CC#CCSCCOC,CC#CC[SH+]CCOC,9.036